**Bond dissociation enthalpies, calculated (gas phase, 298.15 K, from a machine-learned potential, ±0.02 eV)**

**CCC1CCCC1OC**

bond,radicals formed,bond dissociation enthalpy (eV)
C-O,CCC1CCCC1[O] + [CH3],3.552
C-O,CCC1[CH]CCC1 + C[O],3.649
C-C,[CH2]C + COC1[CH]CCC1,3.752
C-C,[CH3] + [CH2]C1CCCC1OC,3.885
C-H,CCC1CCC[C]1OC + [H],4.074
C-H,[CH2]OC1CCCC1CC + [H],4.135
C-H,CC[C]1CCCC1OC + [H],4.138
C-H,CCC1C[CH]CC1OC + [H],4.169
C-H,CCC1[CH]CCC1OC + [H],4.198
C-H,CCC1CC[CH]C1OC + [H],4.210
C-H,C[CH]C1CCCC1OC + [H],4.256
C-H,[CH2]CC1CCCC1OC + [H],4.400

**CCC1CCCC1S**

bond,radicals formed,bond dissociation enthalpy (eV)
C-S,CCC1[CH]CCC1 + [SH],3.147
C-C,[CH2]C + SC1[CH]CCC1,3.712
S-H,CCC1CCCC1[S] + [H],3.788
C-C,[CH3] + [CH2]C1CCCC1S,3.872
C-H,CCC1CCC[C]1S + [H],3.958
C-H,CC[C]1CCCC1S + [H],4.071
C-H,CCC1CC[CH]C1S + [H],4.169
C-H,CCC1C[CH]CC1S + [H],4.176
C-H,CCC1[CH]CCC1S + [H],4.193
C-H,C[CH]C1CCCC1S + [H],4.288
C-H,[CH2]CC1CCCC1S + [H],4.393

**CN(C)C1CCCC1N**

bond,radicals formed,bond dissociation enthalpy (eV)
C-N,[CH3] + C[N]C1CCCC1N,3.385
C-N,C[N]C + NC1[CH]CCC1,3.391
C-N,CN(C)C1[CH]CCC1 + [NH2],3.716
C-H,CN(C)C1CCC[C]1N + [H],3.890
C-H,CN(C)[C]1CCCC1N + [H],3.961
C-H,[CH2]N(C)C1CCCC1N + [H],4.028
C-H,CN(C)C1C[CH]CC1N + [H],4.202
C-H,CN(C)C1[CH]CCC1N + [H],4.262
C-H,CN(C)C1CC[CH]C1N + [H],4.284
N-H,CN(C)C1CCCC1[NH] + [H],4.367